Isomers of C5H9NS (computed, isolated molecules, 298.15 K, ±1.4 kJ/mol)

{"isomer": "C#CCCSCN", "enthalpy_above_the_lowest_of_these_kj_per_mol": 162.3}
{"isomer": "S/C=N\\CC1CC1", "enthalpy_above_the_lowest_of_these_kj_per_mol": 116.2}
{"isomer": "CSN1C=CCC1", "enthalpy_above_the_lowest_of_these_kj_per_mol": 88.7}
{"isomer": "C1C[C@H]2CN[C@H]2S1", "enthalpy_above_the_lowest_of_these_kj_per_mol": 60.8}
{"isomer": "C1C[C@H]2CS[C@H]2N1", "enthalpy_above_the_lowest_of_these_kj_per_mol": 47.2}
{"isomer": "CSCCCC#N", "enthalpy_above_the_lowest_of_these_kj_per_mol": 0.0}